## Bond lengths and angles of COC(C[SiH3])OC (computed, isolated molecules, atoms numbered as in the SMILES, hydrogens last)

bond: length (Å)
C1-O2: 1.417
O2-C3: 1.404
C3-C4: 1.515
C4-Si5: 1.877
C3-O6: 1.405
O6-C7: 1.417
C1-H8: 1.090
C1-H9: 1.093
C1-H10: 1.086
C3-H11: 1.095
C4-H12: 1.091
C4-H13: 1.091
Si5-H14: 1.478
Si5-H15: 1.472
Si5-H16: 1.478
C7-H17: 1.091
C7-H18: 1.086
C7-H19: 1.091

angle: value (degrees)
C1-O2-C3: 112.9
O2-C3-C4: 106.5
O2-C3-O6: 112.0
C4-C3-O6: 115.0
C3-C4-Si5: 111.4
C3-O6-C7: 114.8